**Computed conformers (gas phase, atoms numbered as in the SMILES, hydrogens last, from a machine-learned potential, ±0.4 kJ/mol)**

COc1ccc(CO[SiH2]C(C)(C)C)cc1:

conformer	shape	ΔE (kJ/mol)
1	C1-O2-C3-C4 -180°; C5-C6-C7-O8 -58°; C6-C7-O8-Si9 -82°; C7-O8-Si9-C10 99°; O8-Si9-C10-C11 -72°	0.0
2	C1-O2-C3-C4 1°; C5-C6-C7-O8 -76°; C6-C7-O8-Si9 -75°; C7-O8-Si9-C10 111°; O8-Si9-C10-C11 55°	0.8
3	C1-O2-C3-C4 1°; C5-C6-C7-O8 -55°; C6-C7-O8-Si9 -82°; C7-O8-Si9-C10 97°; O8-Si9-C10-C11 49°	0.9
4	C1-O2-C3-C4 180°; C5-C6-C7-O8 -38°; C6-C7-O8-Si9 -106°; C7-O8-Si9-C10 76°; O8-Si9-C10-C11 -68°	1.8
5	C1-O2-C3-C4 0°; C5-C6-C7-O8 121°; C6-C7-O8-Si9 -72°; C7-O8-Si9-C10 178°; O8-Si9-C10-C11 56°	2.7

CCc1cc(OC(C)=O)cc(SC)c1:

conformer	shape	ΔE (kJ/mol)
1	C1-C2-C3-C4 85°; C4-C5-O6-C7 -129°; C5-O6-C7-C8 179°; C10-C11-S12-C13 -3°	0.0
2	C1-C2-C3-C4 82°; C4-C5-O6-C7 -62°; C5-O6-C7-C8 -178°; C10-C11-S12-C13 -179°	0.8
3	C1-C2-C3-C4 -90°; C4-C5-O6-C7 -126°; C5-O6-C7-C8 -180°; C10-C11-S12-C13 -54°	3.7
4	C1-C2-C3-C4 -88°; C4-C5-O6-C7 67°; C5-O6-C7-C8 179°; C10-C11-S12-C13 122°	4.9
5	C1-C2-C3-C4 -86°; C4-C5-O6-C7 -67°; C5-O6-C7-C8 180°; C10-C11-S12-C13 -60°	5.1

Cc1cc(CO)on1:

conformer	shape	ΔE (kJ/mol)
1	C3-C4-C5-O6 117°; C4-C5-O6-H15 57°	0.0
2	C3-C4-C5-O6 -2°; C4-C5-O6-H15 180°	3.4
3	C3-C4-C5-O6 0°; C4-C5-O6-H15 -180°	7.6

15
Cc1cc(CO)on1 conformer 1, 0.0 kJ/mol
C -1.2324 1.1416 -2.1994
C -0.3678 0.5702 -1.1309
C -0.7100 0.2539 0.2163
C 0.4370 -0.2371 0.7386
C 0.8312 -0.7787 2.0680
O 1.2254 -2.1365 1.9981
O 1.4072 -0.2259 -0.1932
N 0.8833 0.2840 -1.3841
H -1.6072 2.1208 -1.9066
H -0.6635 1.2421 -3.1193
H -2.0889 0.4948 -2.3822
H -1.6595 0.3696 0.7062
H 1.6282 -0.1606 2.4898
H -0.0250 -0.7354 2.7355
H 1.9421 -2.2028 1.3632

15
Cc1cc(CO)on1 conformer 2, 3.4 kJ/mol
C -1.4770 2.1703 -0.9558
C -0.5295 1.0387 -0.7603
C -0.3956 0.1785 0.3688
C 0.6058 -0.6559 0.0129
C 1.2706 -1.7945 0.6985
O 0.6766 -1.9192 1.9755
O 1.0582 -0.3554 -1.2134
N 0.3244 0.7330 -1.7027
H -1.3141 2.6235 -1.9294
H -2.5066 1.8222 -0.8955
H -1.3334 2.9261 -0.1856
H -0.9479 0.1795 1.2894
H 2.3425 -1.5916 0.7690
H 1.1362 -2.7002 0.1010
H 1.0899 -2.6550 2.4278

15
Cc1cc(CO)on1 conformer 3, 7.6 kJ/mol
C 1.9535 1.6920 -1.0643
C 0.7890 0.7863 -0.8330
C 0.3815 0.1687 0.3839
C -0.7212 -0.5298 0.0314
C -1.6573 -1.4013 0.7882
O -1.2060 -1.4376 2.1276
O -0.9809 -0.3707 -1.2738
N -0.0094 0.4747 -1.8220
H 2.6333 1.2629 -1.7969
H 1.6187 2.6560 -1.4399
H 2.4980 1.8504 -0.1375
H 0.8317 0.2328 1.3562
H -1.6633 -2.3971 0.3371
H -2.6676 -0.9899 0.7143
H -1.8000 -1.9974 2.6287

NC(=O)[C@H](O)C(=O)OC[N+](=O)[O-]:

conformer	shape	ΔE (kJ/mol)
1	H13-N1-C2-O3 9°; N1-C2-C4-O5 179°; C2-C4-O5-H16 -1°; C2-C4-C6-O7 -76°; C4-C6-O8-C9 -173°; hydrogen bond N1-H···O7 2.28 Å; hydrogen bond O5-H···O3 1.94 Å	0.0
2	H13-N1-C2-O3 169°; N1-C2-C4-O5 178°; C2-C4-O5-H16 3°; C2-C4-C6-O7 -59°; C4-C6-O8-C9 175°; hydrogen bond N1-H···O7 2.14 Å; hydrogen bond O5-H···O3 1.94 Å	3.6
3	H13-N1-C2-O3 4°; N1-C2-C4-O5 1°; C2-C4-O5-H16 -113°; C2-C4-C6-O7 109°; C4-C6-O8-C9 -179°; hydrogen bond O5-H···O7 2.06 Å	5.4
4	H13-N1-C2-O3 0°; N1-C2-C4-O5 -11°; C2-C4-O5-H16 -102°; C2-C4-C6-O7 -125°; C4-C6-O8-C9 162°	15.2

18
NC(=O)[C@H](O)C(=O)OC[N+](=O)[O-] conformer 1, 0.0 kJ/mol
N 0.5630 -1.9933 1.3674
C 1.4744 -1.1167 0.9148
O 2.3879 -0.6518 1.5675
C 1.3674 -0.7186 -0.5746
O 2.3582 0.1969 -0.8764
C -0.0361 -0.2144 -0.8360
O -0.9876 -0.9426 -0.9450
O -0.1136 1.1316 -0.8844
C -1.4077 1.6286 -0.9592
N -2.0917 1.5462 0.3877
O -3.2033 2.0425 0.4157
O -1.5094 1.0098 1.3080
H 0.5488 -2.1848 2.3530
H -0.2578 -2.1871 0.8200
H 1.4682 -1.6301 -1.1706
H 2.8379 0.3313 -0.0427
H -2.0441 1.0715 -1.6389
H -1.3547 2.6811 -1.2064

18
NC(=O)[C@H](O)C(=O)OC[N+](=O)[O-] conformer 2, 3.6 kJ/mol
N 0.1254 1.8002 2.2150
C 0.6354 0.5589 2.2301
O 1.5522 0.1882 2.9391
C -0.0439 -0.4844 1.3182
O 0.6343 -1.6859 1.4119
C -0.1665 0.0374 -0.1009
O -0.7616 1.0455 -0.3828
O 0.4483 -0.7446 -1.0074
C 0.2610 -0.3594 -2.3295
N -1.1019 -0.7849 -2.8252
O -1.8762 -1.2945 -2.0435
O -1.2939 -0.5605 -4.0073
H -0.5156 2.0663 1.4871
H 0.5806 2.5031 2.7683
H -1.0801 -0.5830 1.6630
H 1.3225 -1.5315 2.0789
H 0.9822 -0.8862 -2.9406
H 0.2976 0.7153 -2.4743

18
NC(=O)[C@H](O)C(=O)OC[N+](=O)[O-] conformer 3, 5.4 kJ/mol
N 0.9455 -3.0206 -0.6086
C 1.2392 -1.7474 -0.2856
O 2.1932 -1.1215 -0.6962
C 0.2304 -1.1148 0.6952
O -0.7835 -2.0063 1.0718
C -0.3941 0.1088 0.0628
O -1.5394 0.1375 -0.3010
O 0.4629 1.1372 -0.0374
C -0.0719 2.2982 -0.5838
N -0.8817 3.0524 0.4456
O -1.3254 4.1153 0.0494
O -1.0250 2.5665 1.5478
H 1.5863 -3.5260 -1.1912
H 0.1711 -3.4776 -0.1641
H 0.8027 -0.7969 1.5675
H -1.6056 -1.6643 0.6967
H -0.7519 2.1102 -1.4078
H 0.7472 2.9492 -0.8609

18
NC(=O)[C@H](O)C(=O)OC[N+](=O)[O-] conformer 4, 15.2 kJ/mol
N -1.0222 2.3344 1.5223
C -1.4785 1.1216 1.1653
O -2.5849 0.8820 0.7239
C -0.4851 -0.0200 1.3891
O 0.8218 0.4183 1.7016
C -0.4588 -0.9002 0.1601
O -0.6469 -2.0752 0.1037
O -0.0753 -0.1384 -0.9186
C 0.3770 -0.8593 -2.0072
N 1.8278 -1.2429 -1.7866
O 2.3567 -0.9329 -0.7330
O 2.3473 -1.8402 -2.7069
H -1.6271 3.1290 1.4321
H -0.0839 2.4296 1.8642
H -0.8570 -0.6230 2.2154
H 1.3779 0.3368 0.9181
H 0.3648 -0.2258 -2.8852
H -0.1536 -1.7938 -2.1583